## Computed conformers of C#Cc1ccc(C2CC2)cn1 (isolated molecules, atoms numbered as in the SMILES, hydrogens last, machine-learned potential, ±0.4 kJ/mol)

conformer: shape | relative energy (kJ/mol)
- 1: C5-C6-C7-C8 -35° | 0.0
- 2: C5-C6-C7-C8 -124° | 4.6